## Bond dissociation enthalpies (calculated, gas phase, 298.15 K, from a machine-learned potential, ±1.8 kJ/mol)

### C[N+](C)([O-])CCCO

bond: radicals formed | bond dissociation enthalpy (kJ/mol)
- O-H: C[N+](C)([O-])CCC[O] + hydrogen atom, [H] | 465.6
- C-H: [CH2][N+](C)([O-])CCCO + hydrogen atom, [H] | 430.8
- C-O: [CH2]CC[N+](C)(C)[O-] + hydroxyl radical, [OH] | 424.0
- C-H: C[N+](C)([O-])[CH]CCO + hydrogen atom, [H] | 412.7
- C-H: C[N+](C)([O-])C[CH]CO + hydrogen atom, [H] | 410.1
- C-C: [CH2][N+](C)(C)[O-] + [CH2]CO | 409.8
- C-C: [CH2]C[N+](C)(C)[O-] + [CH2]O | 391.6
- C-H: C[N+](C)([O-])CC[CH]O + hydrogen atom, [H] | 389.6

### C[N+](C)([O-])CCCl

- C-H: [CH2][N+](C)([O-])CCCl + hydrogen atom, [H] | 427.1
- C-H: C[N+](C)([O-])[CH]CCl + hydrogen atom, [H] | 415.0
- C-H: C[N+](C)([O-])C[CH]Cl + hydrogen atom, [H] | 406.6
- C-C: [CH2][N+](C)(C)[O-] + [CH2]Cl | 371.7
- C-Cl: [CH2]C[N+](C)(C)[O-] + chlorine atom, [Cl] | 350.8

### C[N+](C)([O-])CCF

- C-F: [CH2]C[N+](C)(C)[O-] + fluorine atom, [F] | 471.9
- C-H: [CH2][N+](C)([O-])CCF + hydrogen atom, [H] | 432.3
- C-H: C[N+](C)([O-])[CH]CF + hydrogen atom, [H] | 419.6
- C-H: C[N+](C)([O-])C[CH]F + hydrogen atom, [H] | 418.3
- C-C: [CH2][N+](C)(C)[O-] + [CH2]F | 389.0

### C[N+](C)([O-])CCN

- C-H: [CH2][N+](C)([O-])CCN + hydrogen atom, [H] | 429.9
- C-H: C[N+](C)([O-])[CH]CN + hydrogen atom, [H] | 419.7
- N-H: C[N+](C)([O-])CC[NH] + hydrogen atom, [H] | 418.5
- C-N: [CH2]C[N+](C)(C)[O-] + amino radical, [NH2] | 364.1
- C-H: C[N+](C)([O-])C[CH]N + hydrogen atom, [H] | 362.1
- C-C: [CH2][N+](C)(C)[O-] + [CH2]N | 355.3